**Bond dissociation enthalpies, calculated (isolated molecules, 298.15 K, ±2 kJ/mol)**

CN(C)c1ccc2cccc(Br)c2c1

| bond | radicals formed | bond dissociation enthalpy (kJ/mol) |
| --- | --- | --- |
| C-N | methyl radical, [CH3] + C[N]c1ccc2cccc(Br)c2c1 | 290.2 |
| C-N | C[N]C + Brc1cccc2cc[c]cc12 | 400.7 |
| C-Br | CN(C)c1ccc2ccc[c]c2c1 + bromine atom, [Br] | 346.4 |
| C-H | [CH2]N(C)c1ccc2cccc(Br)c2c1 + hydrogen atom, [H] | 376.5 |
| C-H | CN(C)c1[c]cc2cccc(Br)c2c1 + hydrogen atom, [H] | 464.4 |
| C-H | CN(C)c1c[c]c2cccc(Br)c2c1 + hydrogen atom, [H] | 472.2 |
| C-H | CN(C)c1ccc2[c]ccc(Br)c2c1 + hydrogen atom, [H] | 474.2 |
| C-H | CN(C)c1ccc2c[c]cc(Br)c2c1 + hydrogen atom, [H] | 473.4 |
| C-H | CN(C)c1ccc2cc[c]c(Br)c2c1 + hydrogen atom, [H] | 474.8 |
| C-H | CN(C)c1[c]c2c(Br)cccc2cc1 + hydrogen atom, [H] | 469.8 |

CN(C)c1ccc2cccc(C(=O)O)c2c1

| bond | radicals formed | bond dissociation enthalpy (kJ/mol) |
| --- | --- | --- |
| C-N | methyl radical, [CH3] + C[N]c1ccc2cccc(C(=O)O)c2c1 | 291.4 |
| C-N | C[N]C + O=C(O)c1cccc2cc[c]cc12 | 401.4 |
| C-C | CN(C)c1ccc2ccc[c]c2c1 + O=[C]O | 441.8 |
| C-O | CN(C)c1ccc2cccc([C]=O)c2c1 + hydroxyl radical, [OH] | 447.3 |
| C-H | [CH2]N(C)c1ccc2cccc(C(=O)O)c2c1 + hydrogen atom, [H] | 375.5 |
| C-H | CN(C)c1[c]cc2cccc(C(=O)O)c2c1 + hydrogen atom, [H] | 464.1 |
| C-H | CN(C)c1c[c]c2cccc(C(=O)O)c2c1 + hydrogen atom, [H] | 472.1 |
| C-H | CN(C)c1ccc2[c]ccc(C(=O)O)c2c1 + hydrogen atom, [H] | 471.6 |
| C-H | CN(C)c1ccc2c[c]cc(C(=O)O)c2c1 + hydrogen atom, [H] | 474.7 |
| C-H | CN(C)c1ccc2cc[c]c(C(=O)O)c2c1 + hydrogen atom, [H] | 471.4 |
| O-H | CN(C)c1ccc2cccc(C([O])=O)c2c1 + hydrogen atom, [H] | 451.1 |
| C-H | CN(C)c1[c]c2c(C(=O)O)cccc2cc1 + hydrogen atom, [H] | 463.6 |

CN(C)c1ccc2cccc(CN)c2c1

| bond | radicals formed | bond dissociation enthalpy (kJ/mol) |
| --- | --- | --- |
| C-N | methyl radical, [CH3] + C[N]c1ccc2cccc(CN)c2c1 | 287.6 |
| C-N | C[N]C + NCc1cccc2cc[c]cc12 | 397.6 |
| C-C | CN(C)c1ccc2ccc[c]c2c1 + [CH2]N | 398.0 |
| C-N | [CH2]c1cccc2ccc(N(C)C)cc12 + amino radical, [NH2] | 300.6 |
| C-H | [CH2]N(C)c1ccc2cccc(CN)c2c1 + hydrogen atom, [H] | 377.3 |
| C-H | CN(C)c1[c]cc2cccc(CN)c2c1 + hydrogen atom, [H] | 463.7 |
| C-H | CN(C)c1c[c]c2cccc(CN)c2c1 + hydrogen atom, [H] | 471.2 |
| C-H | CN(C)c1ccc2[c]ccc(CN)c2c1 + hydrogen atom, [H] | 472.7 |
| C-H | CN(C)c1ccc2c[c]cc(CN)c2c1 + hydrogen atom, [H] | 471.9 |
| C-H | CN(C)c1ccc2cc[c]c(CN)c2c1 + hydrogen atom, [H] | 469.5 |
| C-H | CN(C)c1ccc2cccc([CH]N)c2c1 + hydrogen atom, [H] | 335.1 |
| N-H | CN(C)c1ccc2cccc(C[NH])c2c1 + hydrogen atom, [H] | 416.6 |
| C-H | CN(C)c1[c]c2c(CN)cccc2cc1 + hydrogen atom, [H] | 462.4 |

CN(C)c1ccc2cccc(CO)c2c1

| bond | radicals formed | bond dissociation enthalpy (kJ/mol) |
| --- | --- | --- |
| C-N | methyl radical, [CH3] + C[N]c1ccc2cccc(CO)c2c1 | 288.9 |
| C-N | C[N]C + OCc1cccc2cc[c]cc12 | 399.2 |
| C-C | CN(C)c1ccc2ccc[c]c2c1 + [CH2]O | 417.8 |
| C-O | [CH2]c1cccc2ccc(N(C)C)cc12 + hydroxyl radical, [OH] | 338.2 |
| C-H | [CH2]N(C)c1ccc2cccc(CO)c2c1 + hydrogen atom, [H] | 377.0 |
| C-H | CN(C)c1[c]cc2cccc(CO)c2c1 + hydrogen atom, [H] | 464.3 |
| C-H | CN(C)c1c[c]c2cccc(CO)c2c1 + hydrogen atom, [H] | 471.5 |
| C-H | CN(C)c1ccc2[c]ccc(CO)c2c1 + hydrogen atom, [H] | 472.5 |
| C-H | CN(C)c1ccc2c[c]cc(CO)c2c1 + hydrogen atom, [H] | 472.7 |
| C-H | CN(C)c1ccc2cc[c]c(CO)c2c1 + hydrogen atom, [H] | 470.5 |
| C-H | CN(C)c1ccc2cccc([CH]O)c2c1 + hydrogen atom, [H] | 349.9 |
| O-H | CN(C)c1ccc2cccc(C[O])c2c1 + hydrogen atom, [H] | 444.3 |
| C-H | CN(C)c1[c]c2c(CO)cccc2cc1 + hydrogen atom, [H] | 468.9 |

CN(C)c1ccc2cccc(Cl)c2c1

| bond | radicals formed | bond dissociation enthalpy (kJ/mol) |
| --- | --- | --- |
| C-N | methyl radical, [CH3] + C[N]c1ccc2cccc(Cl)c2c1 | 289.7 |
| C-N | C[N]C + Clc1cccc2cc[c]cc12 | 400.2 |
| C-Cl | CN(C)c1ccc2ccc[c]c2c1 + chlorine atom, [Cl] | 408.0 |
| C-H | [CH2]N(C)c1ccc2cccc(Cl)c2c1 + hydrogen atom, [H] | 378.2 |
| C-H | CN(C)c1[c]cc2cccc(Cl)c2c1 + hydrogen atom, [H] | 464.1 |
| C-H | CN(C)c1c[c]c2cccc(Cl)c2c1 + hydrogen atom, [H] | 472.3 |
| C-H | CN(C)c1ccc2[c]ccc(Cl)c2c1 + hydrogen atom, [H] | 474.4 |
| C-H | CN(C)c1ccc2c[c]cc(Cl)c2c1 + hydrogen atom, [H] | 473.7 |
| C-H | CN(C)c1ccc2cc[c]c(Cl)c2c1 + hydrogen atom, [H] | 477.3 |
| C-H | CN(C)c1[c]c2c(Cl)cccc2cc1 + hydrogen atom, [H] | 471.0 |

CN(C)c1ccc2cccc(N(C)C)c2c1

| bond | radicals formed | bond dissociation enthalpy (kJ/mol) |
| --- | --- | --- |
| C-N | methyl radical, [CH3] + C[N]c1ccc2cccc(N(C)C)c2c1 | 285.2 |
| C-N | C[N]C + CN(C)c1cccc2cc[c]cc12 | 396.9 |
| C-N | CN(C)c1ccc2ccc[c]c2c1 + C[N]C | 391.9 |
| C-N | C[N]c1cccc2ccc(N(C)C)cc12 + methyl radical, [CH3] | 271.1 |
| C-H | [CH2]N(C)c1ccc2cccc(N(C)C)c2c1 + hydrogen atom, [H] | 377.5 |
| C-H | CN(C)c1[c]cc2cccc(N(C)C)c2c1 + hydrogen atom, [H] | 463.9 |
| C-H | CN(C)c1c[c]c2cccc(N(C)C)c2c1 + hydrogen atom, [H] | 471.5 |
| C-H | CN(C)c1ccc2[c]ccc(N(C)C)c2c1 + hydrogen atom, [H] | 474.3 |
| C-H | CN(C)c1ccc2c[c]cc(N(C)C)c2c1 + hydrogen atom, [H] | 470.2 |
| C-H | CN(C)c1ccc2cc[c]c(N(C)C)c2c1 + hydrogen atom, [H] | 468.8 |
| C-H | [CH2]N(C)c1cccc2ccc(N(C)C)cc12 + hydrogen atom, [H] | 383.7 |
| C-H | CN(C)c1[c]c2c(N(C)C)cccc2cc1 + hydrogen atom, [H] | 466.7 |

CN(C)c1ccc2cccc(N)c2c1

| bond | radicals formed | bond dissociation enthalpy (kJ/mol) |
| --- | --- | --- |
| C-N | methyl radical, [CH3] + C[N]c1ccc2cccc(N)c2c1 | 283.4 |
| C-N | C[N]C + Nc1cccc2cc[c]cc12 | 396.9 |
| C-N | CN(C)c1ccc2ccc[c]c2c1 + amino radical, [NH2] | 433.6 |
| C-H | [CH2]N(C)c1ccc2cccc(N)c2c1 + hydrogen atom, [H] | 377.6 |
| C-H | CN(C)c1[c]cc2cccc(N)c2c1 + hydrogen atom, [H] | 464.5 |
| C-H | CN(C)c1c[c]c2cccc(N)c2c1 + hydrogen atom, [H] | 471.6 |
| C-H | CN(C)c1ccc2[c]ccc(N)c2c1 + hydrogen atom, [H] | 475.9 |
| C-H | CN(C)c1ccc2c[c]cc(N)c2c1 + hydrogen atom, [H] | 471.4 |
| C-H | CN(C)c1ccc2cc[c]c(N)c2c1 + hydrogen atom, [H] | 473.3 |
| N-H | CN(C)c1ccc2cccc([NH])c2c1 + hydrogen atom, [H] | 356.8 |
| C-H | CN(C)c1[c]c2c(N)cccc2cc1 + hydrogen atom, [H] | 463.7 |

CN(C)c1ccc2cccc(O)c2c1

| bond | radicals formed | bond dissociation enthalpy (kJ/mol) |
| --- | --- | --- |
| C-N | methyl radical, [CH3] + C[N]c1ccc2cccc(O)c2c1 | 285.2 |
| C-N | C[N]C + Oc1cccc2cc[c]cc12 | 396.9 |
| C-O | CN(C)c1ccc2ccc[c]c2c1 + hydroxyl radical, [OH] | 466.8 |
| C-H | [CH2]N(C)c1ccc2cccc(O)c2c1 + hydrogen atom, [H] | 375.7 |
| C-H | CN(C)c1[c]cc2cccc(O)c2c1 + hydrogen atom, [H] | 463.2 |
| C-H | CN(C)c1c[c]c2cccc(O)c2c1 + hydrogen atom, [H] | 472.0 |
| C-H | CN(C)c1ccc2[c]ccc(O)c2c1 + hydrogen atom, [H] | 475.7 |
| C-H | CN(C)c1ccc2c[c]cc(O)c2c1 + hydrogen atom, [H] | 472.4 |
| C-H | CN(C)c1ccc2cc[c]c(O)c2c1 + hydrogen atom, [H] | 473.9 |
| O-H | CN(C)c1ccc2cccc([O])c2c1 + hydrogen atom, [H] | 330.3 |
| C-H | CN(C)c1[c]c2c(O)cccc2cc1 + hydrogen atom, [H] | 465.8 |